## Computed proton affinities (isolated molecules, 298.15 K, from a machine-learned potential, ±2 kJ/mol)

### O=C(O)C1CCC1CO

ion formed: atom; proton affinity (kJ/mol)
OCC1CCC1C(O)=[OH+]: O; 885

### O=C(O)C1CCC1S

OC(=[OH+])C1CCC1S: O; 840
O=C(O)C1CCC1[SH2+]: S; 819

### O=C(O)CC1CCC1c1ccc(Cl)cc1

OC(=[OH+])CC1CCC1c1ccc(Cl)cc1: O; 845

### formylcyclobutane (O=CC1CCC1)

[OH+]=CC1CCC1: O; 805